Bond dissociation enthalpies, calculated (isolated molecules, 298.15 K, ±0.02 eV)

O=Cc1cncc(Cc2ccccc2)c1:

bond	radicals formed	bond dissociation enthalpy (eV)
C-H	O=Cc1cncc([CH]c2ccccc2)c1 + hydrogen atom ([H])	3.645
C-H	O=[C]c1cncc(Cc2ccccc2)c1 + hydrogen atom ([H])	3.950
C-C	[CH2]c1cncc(C=O)c1 + phenyl radical ([c]1ccccc1)	3.951
C-C	O=Cc1c[c]cnc1 + benzyl radical ([CH2]c1ccccc1)	3.977
C-C	formyl radical ([CH]=O) + [c]1cncc(Cc2ccccc2)c1	4.270
C-H	O=Cc1cn[c]c(Cc2ccccc2)c1 + hydrogen atom ([H])	4.654
C-H	O=Cc1[c]ncc(Cc2ccccc2)c1 + hydrogen atom ([H])	4.659
C-H	O=Cc1cncc(Cc2c[c]ccc2)c1 + hydrogen atom ([H])	4.886
C-H	O=Cc1cncc(Cc2[c]cccc2)c1 + hydrogen atom ([H])	4.889
C-H	O=Cc1cncc(Cc2cc[c]cc2)c1 + hydrogen atom ([H])	4.902
C-H	O=Cc1[c]c(Cc2ccccc2)cnc1 + hydrogen atom ([H])	4.917

O=C(O)COC(=O)CN[N+](=O)[O-]:

bond	radicals formed	bond dissociation enthalpy (eV)
N-N	[NH]CC(=O)OCC(=O)O + O=[N+][O-]	2.175
C-O	[CH2]C(=O)O + [O]C(=O)CN[N+](=O)[O-]	3.746
C-N	[CH2]C(=O)OCC(=O)O + [NH][N+](=O)[O-]	3.752
C-H	O=C(O)COC(=O)[CH]N[N+](=O)[O-] + hydrogen atom ([H])	3.789
C-C	O=[C]OCC(=O)O + [CH2]N[N+](=O)[O-]	3.852
C-C	O=[C]O + [CH2]OC(=O)CN[N+](=O)[O-]	3.937
C-H	O=C(O)[CH]OC(=O)CN[N+](=O)[O-] + hydrogen atom ([H])	4.114
C-O	[O]CC(=O)O + O=[C]CN[N+](=O)[O-]	4.460
N-H	O=C(O)COC(=O)C[N][N+](=O)[O-] + hydrogen atom ([H])	4.558
C-O	O=[C]COC(=O)CN[N+](=O)[O-] + hydroxyl radical ([OH])	4.761
O-H	[O]C(=O)COC(=O)CN[N+](=O)[O-] + hydrogen atom ([H])	4.871